# Proton affinities (computed, isolated molecules, 298.15 K, machine-learned potential, ±1.9 kJ/mol)

## CS(=O)(=O)C=COO

ion formed: atom | proton affinity (kJ/mol)
CS(=O)(=[OH+])C=COO: O | 829

## CS(=O)(=O)C=CS

CS(=O)(=[OH+])C=CS: O | 824